**Conformers (computed, isolated molecules, atoms numbered as in the SMILES, hydrogens last, from a machine-learned potential, ±0.1 kcal/mol)**

CO[C@@H]1[C@@H]2[C@](CO)(C(C)=O)CC[C@@]2(N)[C@@](C)([N+](=O)[O-])C[C@@]1(C)NO

conformer,shape,ΔE (kcal/mol)
1,C1-O2-C3-C4 -139°; C4-C5-C6-O7 -54°; C5-C6-O7-H32 -61°; C4-C5-C8-C9 -96°; C12-C13-N14-H40 -8°; O2 on C3 axial; C5 on C4 equatorial; C12 on C13 equatorial; N14 on C13 axial; C16 on C15 equatorial; N17 on C15 axial; C22 on C21 equatorial; N23 on C21 axial; hydrogen bond O7-H···O10 1.99 Å; hydrogen bond N14-H···O2 1.95 Å; hydrogen bond O24-H···O18 2.03 Å,0.00
2,C1-O2-C3-C4 -138°; C4-C5-C6-O7 56°; C5-C6-O7-H32 64°; C4-C5-C8-C9 -98°; C12-C13-N14-H40 71°; O2 on C3 axial; C5 on C4 equatorial; C12 on C13 equatorial; N14 on C13 axial; C16 on C15 equatorial; N17 on C15 axial; C22 on C21 equatorial; N23 on C21 axial; hydrogen bond N14-H···O2 2.04 Å,5.01
3,C1-O2-C3-C4 -146°; C4-C5-C6-O7 -179°; C5-C6-O7-H32 -166°; C4-C5-C8-C9 87°; C12-C13-N14-H40 -132°; O2 on C3 axial; C5 on C4 equatorial; C12 on C13 equatorial; N14 on C13 axial; C16 on C15 equatorial; N17 on C15 axial; C22 on C21 equatorial; N23 on C21 axial; hydrogen bond N14-H···O2 1.96 Å,5.51
4,C1-O2-C3-C4 -137°; C4-C5-C6-O7 -177°; C5-C6-O7-H32 75°; C4-C5-C8-C9 -88°; C12-C13-N14-H40 70°; O2 on C3 axial; C5 on C4 equatorial; C12 on C13 equatorial; N14 on C13 axial; C16 on C15 equatorial; N17 on C15 axial; C22 on C21 equatorial; N23 on C21 axial; hydrogen bond O7-H···O10 2.24 Å; hydrogen bond N14-H···O2 2.07 Å; hydrogen bond N23-H···O18 2.01 Å,5.77

CO[C@@H]1[C@@H]2[C@](CO)(C(C)=O)CC[C@@]2(N)[C@@](C)([N+](=O)[O-])C[C@]1(C)NO

conformer,shape,ΔE (kcal/mol)
1,C1-O2-C3-C4 -150°; C4-C5-C6-O7 -52°; C5-C6-O7-H32 -59°; C4-C5-C8-C9 -100°; C12-C13-N14-H40 -130°; O2 on C3 axial; C5 on C4 equatorial; C12 on C13 equatorial; N14 on C13 axial; C16 on C15 equatorial; N17 on C15 axial; C22 on C21 axial; N23 on C21 equatorial; hydrogen bond O7-H···O10 1.99 Å; hydrogen bond N14-H···O2 1.90 Å,0.00
2,C1-O2-C3-C4 -144°; C4-C5-C6-O7 -180°; C5-C6-O7-H32 -171°; C4-C5-C8-C9 89°; C12-C13-N14-H40 -30°; O2 on C3 axial; C5 on C4 equatorial; C12 on C13 equatorial; N14 on C13 axial; C16 on C15 equatorial; N17 on C15 axial; C22 on C21 axial; N23 on C21 equatorial; hydrogen bond N14-H···O2 1.96 Å,1.45
3,C1-O2-C3-C4 -131°; C4-C5-C6-O7 47°; C5-C6-O7-H32 74°; C4-C5-C8-C9 -114°; C12-C13-N14-H40 -165°; O2 on C3 axial; C5 on C4 equatorial; C12 on C13 equatorial; N14 on C13 axial; C16 on C15 equatorial; N17 on C15 axial; C22 on C21 axial; N23 on C21 equatorial; hydrogen bond N14-H···O2 2.02 Å; hydrogen bond O24-H···O2 2.29 Å,4.40
4,C1-O2-C3-C4 -143°; C4-C5-C6-O7 -179°; C5-C6-O7-H32 -75°; C4-C5-C8-C9 -104°; C12-C13-N14-H40 71°; O2 on C3 axial; C5 on C4 equatorial; C12 on C13 equatorial; N14 on C13 axial; C16 on C15 equatorial; N17 on C15 axial; C22 on C21 axial; N23 on C21 equatorial; hydrogen bond N14-H···O2 2.01 Å,4.82
5,C1-O2-C3-C4 -153°; C4-C5-C6-O7 51°; C5-C6-O7-H32 171°; C4-C5-C8-C9 94°; C12-C13-N14-H40 -33°; O2 on C3 axial; C5 on C4 equatorial; C12 on C13 equatorial; N14 on C13 axial; C16 on C15 equatorial; N17 on C15 axial; C22 on C21 axial; N23 on C21 equatorial; hydrogen bond N14-H···O10 2.17 Å; hydrogen bond N14-H···O2 1.99 Å,6.18

CO[C@@H]1[C@H]2[C@@](CO)(C(C)=O)CC[C@@]2(N)[C@@](C)([N+](=O)[O-])C[C@]1(C)NO

conformer,shape,ΔE (kcal/mol)
1,C1-O2-C3-C4 -148°; C4-C5-C6-O7 52°; C5-C6-O7-H32 -172°; C4-C5-C8-C9 -102°; C12-C13-N14-H40 72°; O2 on C3 equatorial; C5 on C4 equatorial; C12 on C13 axial; N14 on C13 equatorial; C16 on C15 axial; N17 on C15 equatorial; C22 on C21 equatorial; N23 on C21 axial; hydrogen bond N14-H···O18 2.25 Å,0.00
2,C1-O2-C3-C4 58°; C4-C5-C6-O7 57°; C5-C6-O7-H32 67°; C4-C5-C8-C9 83°; C12-C13-N14-H40 -169°; O2 on C3 equatorial; C5 on C4 equatorial; C12 on C13 axial; N14 on C13 equatorial; C16 on C15 axial; N17 on C15 equatorial; C22 on C21 equatorial; N23 on C21 axial; hydrogen bond O7-H···O10 2.01 Å; hydrogen bond N14-H···O19 2.27 Å,0.72
3,C1-O2-C3-C4 -127°; C4-C5-C6-O7 72°; C5-C6-O7-H32 -48°; C4-C5-C8-C9 -158°; C12-C13-N14-H40 -35°; hydrogen bond O7-H···O2 1.84 Å; hydrogen bond N14-H···O24 2.10 Å; hydrogen bond N23-H···O2 2.27 Å,0.76
4,C1-O2-C3-C4 -144°; C4-C5-C6-O7 -91°; C5-C6-O7-H32 61°; C4-C5-C8-C9 -79°; C12-C13-N14-H40 72°; O2 on C3 equatorial; C5 on C4 equatorial; C12 on C13 axial; N14 on C13 equatorial; C16 on C15 axial; N17 on C15 equatorial; C22 on C21 equatorial; N23 on C21 axial; hydrogen bond O7-H···N14 1.79 Å; hydrogen bond N14-H···O18 2.15 Å,1.03
5,C1-O2-C3-C4 -150°; C4-C5-C6-O7 -176°; C5-C6-O7-H32 77°; C4-C5-C8-C9 -103°; C12-C13-N14-H40 69°; O2 on C3 equatorial; C5 on C4 equatorial; C12 on C13 axial; N14 on C13 equatorial; C16 on C15 axial; N17 on C15 equatorial; C22 on C21 equatorial; N23 on C21 axial; hydrogen bond N14-H···O19 2.27 Å; hydrogen bond O24-H···O2 1.93 Å,3.45

CO[C@@H]1[C@H]2[C@@](CO)(C(C)=O)CC[C@]2(N)[C@](C)([N+](=O)[O-])C[C@@]1(C)NO

conformer,shape,ΔE (kcal/mol)
1,C1-O2-C3-C4 -146°; C4-C5-C6-O7 69°; C5-C6-O7-H32 -32°; C4-C5-C8-C9 -152°; C12-C13-N14-H40 -35°; O2 on C3 equatorial; C5 on C4 equatorial; C12 on C13 equatorial; N14 on C13 axial; C16 on C15 equatorial; N17 on C15 axial; C22 on C21 axial; N23 on C21 equatorial; hydrogen bond O7-H···O2 1.83 Å; hydrogen bond N14-H···O10 2.02 Å,0.00
2,C1-O2-C3-C4 -152°; C4-C5-C6-O7 64°; C5-C6-O7-H32 -20°; C4-C5-C8-C9 -140°; C12-C13-N14-H40 -44°; hydrogen bond O7-H···O2 1.84 Å; hydrogen bond N14-H···O10 2.03 Å,0.93
3,C1-O2-C3-C4 -137°; C4-C5-C6-O7 68°; C5-C6-O7-H32 -28°; C4-C5-C8-C9 -150°; C12-C13-N14-H40 -41°; O2 on C3 equatorial; C5 on C4 equatorial; C12 on C13 equatorial; N14 on C13 axial; C16 on C15 equatorial; N17 on C15 axial; C22 on C21 axial; N23 on C21 equatorial; hydrogen bond O7-H···O2 1.84 Å; hydrogen bond N14-H···O10 2.00 Å,3.06
4,C1-O2-C3-C4 -155°; C4-C5-C6-O7 -175°; C5-C6-O7-H32 173°; C4-C5-C8-C9 -120°; C12-C13-N14-H40 -46°; hydrogen bond N14-H···O10 2.07 Å,3.11
5,C1-O2-C3-C4 -130°; C4-C5-C6-O7 -171°; C5-C6-O7-H32 -172°; C4-C5-C8-C9 132°; C12-C13-N14-H40 29°; O2 on C3 equatorial; C5 on C4 equatorial; C12 on C13 equatorial; N14 on C13 axial; C16 on C15 equatorial; N17 on C15 axial; C22 on C21 axial; N23 on C21 equatorial,4.70